Reaction thermochemistry, calculated (isolated molecules, 298.15 K, ±3 kJ/mol)

reaction: type, ΔH (kJ/mol), Gibbs energy of reaction (kJ/mol)
CC(C)c1ccc(OC(O)S(N)(=O)=O)c(O)c1 + C -> CC + CCc1ccc(OC(O)S(N)(=O)=O)c(O)c1: exchange of groups with methane, 16, 11
NCc1ncns1 + ClCl -> NC(Cl)c1ncns1 + Cl: chlorination of a saturated carbon, -134, -130
CC(=O)c1nc(-c2ccccc2)co1 + ClCl -> CC(=O)c1nc(-c2cccc(Cl)c2)co1 + Cl: chlorination of the aromatic ring, -122, -120
CNc1cccc(S)c1 + ClCl -> CNc1ccc(Cl)c(S)c1 + Cl: chlorination of the aromatic ring, -122, -119
NN1CCC(Cl)CC1=O + ClCl -> NN1CCC(Cl)(Cl)CC1=O + Cl: chlorination of a saturated carbon, -118, -113
CC(C)(C)CC(N)CCO -> C=CC(N)CC(C)(C)C + O: loss of water, 45, -4
CN(C)C1CCCCC1C(F)(F)F + ClCl -> CN(C)C1CCCCC1(Cl)C(F)(F)F + Cl: chlorination of a saturated carbon, -108, -103
CC(C)C(C)NC(=O)c1ccccc1 + ClCl -> CC(C)C(C)NC(=O)c1ccc(Cl)cc1 + Cl: chlorination of the aromatic ring, -123, -120